Electron affinities of radicals (computed, gas phase, 298.15 K, from a machine-learned potential, ±0.5 kcal/mol)

| radical | anion | electron affinity (kcal/mol) |
| --- | --- | --- |
| FC(F)(F)C1CCO[N]1 | FC(F)(F)C1CCO[N-]1 | 22.7 |
| FC(F)(F)C1CCS[N]1 | FC(F)(F)C1CCS[N-]1 | 28.9 |
| FC(F)(F)C1C[N]C1 | FC(F)(F)C1C[N-]C1 | 22.5 |
| FC(F)(F)C1CNCC1C[N]c1ccncc1 | FC(F)(F)C1CNCC1C[N-]c1ccncc1 | 64.2 |
| FC(F)(F)C1[N]CCN1 | FC(F)(F)C1[N-]CCN1 | 34.5 |